**Bonds broken and formed, computed (isolated molecules, 298.15 K, bond dissociation enthalpies in kJ/mol, ±2 kJ/mol)**

[N-]=[N+]=NC(=O)CCC(=O)O + S → O=C(O)S + CCC(=O)N=[N+]=[N-]
Broken: C-C in [N-]=[N+]=NC(=O)CCC(=O)O 392.1, S-H in S 380.5
Formed: C-S in O=C(O)S 326.6, C-H in CCC(=O)N=[N+]=[N-] 426.3
ΔH = 772.6 - 752.9 = 19.7 kJ/mol

CCc1cc(N)nc(N)c1 + OO → NO + CCc1cc(N)nc(O)c1
Broken: N-C in CCc1cc(N)nc(N)c1 439.5, O-O in OO 209.5
Formed: N-O in NO 265.9, C-O in CCc1cc(N)nc(O)c1 481.4
ΔH = 649.0 - 747.3 = -98.3 kJ/mol

CC(=O)OC(N)C(=O)NC[N+](=O)[O-] + Cl → CC(=O)OC(N)C(=O)NC(Cl)[N+](=O)[O-] + [H][H]
Broken: C-H in CC(=O)OC(N)C(=O)NC[N+](=O)[O-] 373.5, Cl-H in Cl 431.1
Formed: C-Cl in CC(=O)OC(N)C(=O)NC(Cl)[N+](=O)[O-] 285.3, H-H in [H][H] 435.4
ΔH = 804.6 - 720.7 = 83.9 kJ/mol

C=CC(=O)CCC#N + C → C=C(C)C(=O)CCC#N + [H][H]
Broken: C-H in C=CC(=O)CCC#N 455.0, C-H in C 438.0
Formed: C-C in C=C(C)C(=O)CCC#N 421.4, H-H in [H][H] 435.4
ΔH = 893.0 - 856.8 = 36.2 kJ/mol

CC#CC(O)COC + N → CC#CC(N)O + COC
Broken: C-C in CC#CC(O)COC 303.9, N-H in N 448.6
Formed: C-N in CC#CC(N)O 315.5, C-H in COC 402.0
ΔH = 752.5 - 717.5 = 35.0 kJ/mol